**Reaction thermochemistry (calculated, isolated molecules, 298.15 K, from a machine-learned potential, ±0.9 kcal/mol)**

{"reaction": "CC(=O)Nc1cc2c(Cl)ccc(C#N)c2[nH]1 + Cl → CC(=O)Nc1cc2cccc(C#N)c2[nH]1 + ClCl", "reaction_enthalpy_kcal_per_mol": 30.0, "delta_g_kcal_per_mol": 29.5}
{"reaction": "CC(=O)Nc1[nH]c2c(C#N)cccc2c1[N+](=O)[O-] + O → CC(=O)Nc1cc2cccc(C#N)c2[nH]1 + O[N+](=O)[O-]", "reaction_enthalpy_kcal_per_mol": 36.1, "delta_g_kcal_per_mol": 34.1}